One bond to hydrogen stretched or pressed, calculated positions (Å) and forces (kcal/mol/Å, ±0.2). Atoms in the order of the SMILES, hydrogens last

molecule	bond	relaxed length (Å)	length (Å)	force on H, away from its neighbour (kcal/mol/Å)	energy above the relaxed shape (kcal/mol)
O=C[C@H](/C=C\O)CC(=O)O	O10–H18	0.966	1.159	-117.3	14.1

# O=C[C@H](/C=C\O)CC(=O)O

18
positions, forces
O 0.410 -2.025 -0.348 -0.2 0.0 0.3
C 0.048 -1.468 0.668 0.5 0.1 -0.7
C -0.415 -0.027 0.681 0.3 -0.6 0.5
C -1.808 0.053 0.098 -0.1 0.1 -0.6
C -2.160 -0.332 -1.138 -0.6 0.4 0.5
O -1.387 -0.914 -2.074 0.4 -0.3 -0.4
C 0.574 0.864 -0.067 -0.6 1.3 -1.9
C 1.936 0.800 0.562 10.4 1.4 2.3
O 2.240 0.068 1.469 -1.5 -2.5 2.3
O 2.799 1.659 -0.005 96.6 -10.4 48.0
H 0.008 -2.020 1.615 -0.1 -0.1 0.2
H -0.454 0.290 1.722 0.1 0.2 0.2
H -2.585 0.490 0.707 -0.1 0.0 0.1
H -3.168 -0.169 -1.493 0.4 -0.1 0.2
H -0.580 -1.271 -1.662 -0.1 0.1 0.1
H 0.229 1.897 -0.069 -0.1 0.0 -0.1
H 0.665 0.567 -1.112 -0.1 0.1 0.3
H 3.814 1.515 0.536 -105.1 10.4 -51.3